Electron affinities of radicals, calculated (isolated molecules, 298.15 K, ±0.6 kcal/mol)

| radical | anion | electron affinity (kcal/mol) |
| --- | --- | --- |
| CC(C)C1CCC[C]1C=O | CC(C)C1CCC[C-]1C=O | 38.3 |
| O=S(=O)([CH]Sc1cn(C=Cn2cccn2)nn1)Nc1nccnn1 | O=S(=O)([CH-]Sc1cn(C=Cn2cccn2)nn1)Nc1nccnn1 | 71.8 |
| O=S(=O)(CSc1cn(C=Cn2cccn2)nn1)[N]c1nccnn1 | O=S(=O)(CSc1cn(C=Cn2cccn2)nn1)[N-]c1nccnn1 | 104.1 |
| CC(C)(C)N1CCN([S])CC1 | CC(C)(C)N1CCN([S-])CC1 | 31.3 |
| NCC1C([S])C1S(=O)(=O)Nc1c[nH]c(F)c1 | NCC1C([S-])C1S(=O)(=O)Nc1c[nH]c(F)c1 | 67.7 |
| NCC1[C](S(=O)(=O)Nc2c[nH]c(F)c2)C1S | NCC1[C-](S(=O)(=O)Nc2c[nH]c(F)c2)C1S | 60.5 |
| NCC1C(S)C1S(=O)(=O)[N]c1c[nH]c(F)c1 | NCC1C(S)C1S(=O)(=O)[N-]c1c[nH]c(F)c1 | 64.4 |
| NCC1C(S)C1S(=O)(=O)NC1=C[N]C(F)=C1 | NCC1C(S)C1S(=O)(=O)Nc1c[n-]c(F)c1 | 59.5 |
| CC1CC2CC[N]CC12 | CC1CC2CC[N-]CC12 | 19.1 |
| [CH2]S(=O)(=O)c1coc(SC)n1 | [CH2-]S(=O)(=O)c1coc(SC)n1 | 58.1 |